Calculated proton affinity by substituent (gas phase, 298.15 K, machine-learned potential, ±2 kJ/mol)

| substituent | molecule | product | proton affinity (kJ/mol) |
| --- | --- | --- | --- |
| nitro | CC(=O)C(N)C(=O)OC[N+](=O)[O-] | CC(=O)C([NH3+])C(=O)OC[N+](=O)[O-] | 901 |
| bromo | CC(=O)C(N)C(=O)OCBr | CC(=O)C([NH3+])C(=O)OCBr | 916 |
| hydroxy | CC(=O)C(N)C(=O)OCO | CC(=O)C([NH3+])C(=O)OCO | 919 |
| mercapto | CC(=O)C(N)C(=O)OCS | CC(=O)C([NH3+])C(=O)OCS | 923 |
| H | COC(=O)C(N)C(C)=O | COC(=O)C([NH3+])C(C)=O | 926 |
| methylsulfonyl | CC(=O)C(N)C(=O)OCS(C)(=O)=O | CC(=O)C([NH3+])C(=O)OCS(C)(=O)=O | 927 |
| formyl | CC(=O)C(N)C(=O)OCC=O | CC(=O)C([NH3+])C(=O)OCC=O | 929 |
| methoxy | COCOC(=O)C(N)C(C)=O | COCOC(=O)C([NH3+])C(C)=O | 930 |
| methyl | CCOC(=O)C(N)C(C)=O | CCOC(=O)C([NH3+])C(C)=O | 932 |
| acetoxy | CC(=O)OCOC(=O)C(N)C(C)=O | CC(=O)OCOC(=O)C([NH3+])C(C)=O | 932 |
| methylthio | CSCOC(=O)C(N)C(C)=O | CSCOC(=O)C([NH3+])C(C)=O | 932 |
| ethyl | CCCOC(=O)C(N)C(C)=O | CCCOC(=O)C([NH3+])C(C)=O | 933 |
| isopropyl | CC(=O)C(N)C(=O)OCC(C)C | CC(=O)C([NH3+])C(=O)OCC(C)C | 934 |
| tert-butyl | CC(=O)C(N)C(=O)OCC(C)(C)C | CC(=O)C([NH3+])C(=O)OCC(C)(C)C | 935 |
| methoxycarbonyl | COC(=O)COC(=O)C(N)C(C)=O | COC(=O)COC(=O)C([NH3+])C(C)=O | 939 |
| phenyl | CC(=O)C(N)C(=O)OCc1ccccc1 | CC(=O)C([NH3+])C(=O)OCc1ccccc1 | 943 |
| carbamoyl | CC(=O)C(N)C(=O)OCC(N)=O | CC(=O)C([NH3+])C(=O)OCC(N)=O | 945 |
| acetamido | CC(=O)NCOC(=O)C(N)C(C)=O | CC(=O)NCOC(=O)C([NH3+])C(C)=O | 946 |
| benzyl | CC(=O)C(N)C(=O)OCCc1ccccc1 | CC(=O)C([NH3+])C(=O)OCCc1ccccc1 | 950 |
| aminomethyl | CC(=O)C(N)C(=O)OCCN | CC(=O)C([NH3+])C(=O)OCCN | 953 |